One bond to hydrogen stretched or pressed, calculated positions (Å) and forces (eV/Å, ±0.009). Atoms in the order of the SMILES, hydrogens last

molecule	bond	relaxed length (Å)	length (Å)	force on H, away from its neighbour (eV/Å)	energy above the relaxed shape (eV)
C[S@@](=O)C=N	N5–H10	1.031	1.340	-4.495	0.974
C=C[C@@H](OC/C=C\CO)C(=O)O	O9–H23	0.963	0.847	8.816	0.444
O=C(/C=C(/O)C(F)F)Cc1ccco1	O5–H16	0.964	1.059	-3.481	0.187
CC(C)(C)/C=C/C=C\[SiH3]	Si9–H25	1.476	1.358	2.808	0.151
CC(=O)O[C@@H](O)C(=O)C[SiH3]	Si10–H20	1.472	1.915	-3.332	1.004
C=C(C)N1CC1	C3–H9	1.092	1.201	-2.621	0.159

# C[S@@](=O)C=N

{"atoms": ["C", "S", "O", "C", "N", "H", "H", "H", "H", "H"],
 "positions": [[-0.847, 1.042, -0.535], [0.408, 0.668, 0.7], [-0.281, 0.077, 1.873], [1.055, -0.786, -0.183], [0.934, -1.925, 0.336], [-0.359, 1.289, -1.477], [-1.407, 1.897, -0.17], [-1.496, 0.176, -0.643], [1.562, -0.615, -1.129], [0.278, -1.797, 1.497]],
 "forces": [[-0.037, -0.042, 0.021], [0.001, 0.234, 0.012], [-0.065, -0.125, 0.133], [-0.191, -0.423, 0.473], [-1.834, 0.135, 3.345], [0.015, -0.008, 0.015], [-0.01, 0.021, -0.007], [0.016, 0.009, -0.001], [-0.019, -0.021, 0.018], [2.126, 0.219, -4.01]]}

# C=C[C@@H](OC/C=C\CO)C(=O)O

{"atoms": ["C", "C", "C", "O", "C", "C", "C", "C", "O", "C", "O", "O", "H", "H", "H", "H", "H", "H", "H", "H", "H", "H", "H", "H"],
 "positions": [[1.359, -1.416, -2.942], [1.78, -1.1, -1.721], [0.876, -0.522, -0.679], [1.033, -1.278, 0.5], [0.174, -0.853, 1.562], [-1.267, -1.037, 1.202], [-2.2, -0.085, 1.121], [-2.035, 1.382, 1.39], [-2.282, 2.144, 0.221], [1.226, 0.944, -0.439], [0.49, 1.87, -0.678], [2.453, 1.104, 0.069], [0.327, -1.28, -3.233], [2.036, -1.821, -3.68], [2.812, -1.236, -1.424], [-0.16, -0.526, -1.026], [0.449, -1.487, 2.402], [0.4, 0.18, 1.836], [-1.538, -2.055, 0.946], [-3.196, -0.37, 0.798], [-2.778, 1.699, 2.122], [-1.052, 1.611, 1.804], [-1.588, 2.087, -0.262], [2.587, 2.056, 0.174]],
 "forces": [[0.005, -0.018, -0.024], [0.0, 0.01, 0.024], [0.02, 0.029, -0.016], [-0.027, -0.016, 0.044], [0.035, -0.007, -0.02], [0.032, -0.014, 0.013], [-0.049, 0.025, -0.034], [-0.11, 0.009, 0.055], [-7.055, 0.485, 5.103], [-0.093, 0.058, -0.035], [0.008, -0.054, 0.016], [0.066, 0.022, 0.032], [-0.015, 0.006, -0.001], [0.001, 0.006, -0.001], [0.004, -0.004, 0.003], [0.006, -0.005, -0.003], [-0.008, -0.002, -0.001], [-0.002, 0.0, -0.002], [-0.009, 0.0, 0.0], [0.015, 0.002, 0.012], [0.024, -0.014, -0.002], [-0.001, 0.02, -0.031], [7.157, -0.51, -5.124], [-0.005, -0.029, -0.008]]}

# O=C(/C=C(/O)C(F)F)Cc1ccco1

{"atoms": ["O", "C", "C", "C", "O", "C", "F", "F", "C", "C", "C", "C", "C", "O", "H", "H", "H", "H", "H", "H", "H", "H"],
 "positions": [[0.296, 0.144, -2.447], [-0.106, 0.364, -1.319], [0.754, 0.797, -0.21], [2.09, 0.897, -0.29], [2.797, 1.332, 0.768], [2.902, 0.582, -1.525], [3.047, 1.701, -2.271], [4.161, 0.225, -1.116], [-1.589, 0.227, -0.994], [-1.857, -0.462, 0.291], [-2.42, -0.076, 1.464], [-2.344, -1.206, 2.341], [-1.74, -2.188, 1.631], [-1.433, -1.754, 0.378], [0.289, 1.042, 0.735], [3.829, 1.208, 0.563], [2.485, -0.207, -2.135], [-2.055, -0.287, -1.833], [-2.007, 1.234, -0.935], [-2.838, 0.893, 1.675], [-2.694, -1.275, 3.355], [-1.472, -3.203, 1.856]],
 "forces": [[-0.003, -0.003, -0.003], [0.021, 0.015, 0.02], [-0.014, 0.001, -0.015], [0.206, 0.012, 0.025], [3.246, -0.353, -0.566], [-0.039, 0.03, 0.008], [0.01, -0.025, 0.009], [0.015, -0.005, -0.027], [-0.001, -0.008, 0.0], [-0.015, 0.006, 0.013], [0.011, -0.002, -0.022], [0.004, 0.004, -0.043], [-0.008, 0.015, 0.007], [0.0, -0.009, 0.016], [-0.016, 0.001, 0.014], [-3.423, 0.349, 0.548], [0.008, -0.014, -0.013], [-0.001, 0.007, 0.004], [-0.004, -0.001, -0.005], [0.002, -0.007, 0.003], [-0.009, -0.008, 0.028], [0.009, -0.007, -0.004]]}

# CC(C)(C)/C=C/C=C\[SiH3]

{"atoms": ["C", "C", "C", "C", "C", "C", "C", "C", "Si", "H", "H", "H", "H", "H", "H", "H", "H", "H", "H", "H", "H", "H", "H", "H", "H"],
 "positions": [[0.108, -1.815, 0.926], [-1.163, -1.1, 0.484], [-2.067, -0.868, 1.699], [-1.909, -1.971, -0.532], [-0.88, 0.231, -0.155], [0.319, 0.796, -0.358], [0.473, 2.091, -0.998], [1.647, 2.701, -1.253], [3.335, 2.043, -0.839], [-0.149, -2.77, 1.385], [0.659, -1.226, 1.66], [0.766, -2.014, 0.08], [-1.555, -0.274, 2.455], [-2.352, -1.822, 2.144], [-2.977, -0.342, 1.411], [-2.19, -2.922, -0.077], [-2.82, -1.477, -0.875], [-1.285, -2.174, -1.401], [-1.761, 0.777, -0.486], [1.219, 0.282, -0.043], [-0.453, 2.578, -1.291], [1.597, 3.664, -1.75], [3.35, 1.372, 0.477], [3.799, 1.068, -1.85], [4.213, 3.078, -0.811]],
 "forces": [[-0.001, 0.025, 0.046], [0.006, 0.0, -0.022], [0.016, -0.014, -0.015], [-0.003, 0.006, 0.012], [-0.014, -0.009, 0.003], [0.014, -0.008, -0.006], [0.022, 0.027, -0.019], [-0.044, -0.061, 0.021], [-1.73, -2.057, -0.058], [0.003, -0.003, -0.002], [-0.011, -0.017, -0.02], [0.005, -0.001, -0.011], [0.004, 0.012, 0.009], [-0.003, -0.002, 0.01], [-0.017, 0.002, -0.001], [0.0, -0.006, -0.007], [-0.001, 0.0, 0.004], [0.002, 0.0, -0.004], [-0.006, 0.004, 0.001], [0.006, 0.0, 0.005], [-0.021, 0.01, 0.001], [-0.005, 0.013, -0.006], [-0.021, -0.03, 0.006], [-0.019, -0.031, -0.004], [1.818, 2.139, 0.059]]}

# CC(=O)O[C@@H](O)C(=O)C[SiH3]

{"atoms": ["C", "C", "O", "O", "C", "O", "C", "O", "C", "Si", "H", "H", "H", "H", "H", "H", "H", "H", "H", "H"],
 "positions": [[-0.956, -0.753, 2.567], [0.167, -0.471, 1.618], [1.096, 0.266, 1.829], [0.008, -1.165, 0.47], [1.116, -1.165, -0.46], [1.291, -2.428, -0.944], [0.722, -0.2, -1.586], [0.473, -0.668, -2.677], [0.628, 1.252, -1.27], [-1.146, 1.83, -0.969], [-1.911, -0.638, 2.058], [-0.881, -1.785, 2.906], [-0.891, -0.079, 3.414], [2.001, -0.827, 0.075], [0.864, -2.446, -1.814], [0.984, 1.81, -2.137], [1.228, 1.501, -0.394], [-1.135, 3.3, -0.881], [-1.994, 1.396, -2.092], [-1.826, 1.107, 0.669]],
 "forces": [[0.002, -0.028, 0.004], [-0.047, 0.015, 0.03], [0.023, 0.001, -0.003], [0.04, -0.044, -0.037], [-0.033, -0.002, 0.04], [0.015, 0.013, -0.006], [-0.003, -0.126, -0.04], [0.004, 0.06, 0.04], [-0.067, -0.003, 0.166], [-0.963, -1.097, 2.446], [0.043, -0.019, 0.022], [0.009, -0.019, 0.011], [-0.002, 0.002, -0.008], [0.002, 0.005, -0.009], [-0.005, -0.009, 0.004], [-0.046, 0.034, -0.017], [-0.002, -0.005, -0.013], [-0.043, -0.052, 0.103], [-0.042, -0.048, 0.115], [1.115, 1.325, -2.848]]}

# C=C(C)N1CC1

{"atoms": ["C", "C", "C", "N", "C", "C", "H", "H", "H", "H", "H", "H", "H", "H", "H"],
 "positions": [[1.511, -0.748, 0.626], [0.266, -0.263, 0.629], [-0.848, -0.842, 1.442], [-0.106, 0.909, -0.064], [-0.94, 0.749, -1.252], [0.48, 1.175, -1.364], [1.761, -1.603, 1.235], [2.299, -0.287, 0.049], [-1.772, -1.145, 0.737], [-1.212, -0.102, 2.154], [-0.518, -1.725, 1.982], [-1.166, -0.264, -1.56], [-1.737, 1.468, -1.365], [0.718, 2.209, -1.562], [1.178, 0.445, -1.753]],
 "forces": [[0.005, 0.002, -0.01], [-0.127, -0.004, -0.054], [-1.735, -0.592, -1.386], [0.009, -0.003, -0.001], [-0.003, 0.016, 0.005], [0.016, 0.0, -0.008], [0.005, -0.014, 0.006], [-0.015, -0.004, 0.02], [2.007, 0.662, 1.551], [-0.089, -0.028, -0.066], [-0.073, -0.025, -0.057], [-0.001, -0.014, -0.003], [0.003, -0.003, 0.001], [0.005, 0.004, 0.002], [-0.007, 0.003, 0.001]]}